## Conformers, calculated (gas phase, atoms numbered as in the SMILES, hydrogens last, machine-learned potential, ±0.004 eV)

### O/N=C/[C@@]12CCO[C@@H]1N[C@H]1C[C@@H](OCc3ccnnc3)[C@H]12

conformer,shape,relative energy (eV)
1,H22-O1-N2-C3 177°; N2-C3-C4-C5 36°; C11-C12-O13-C14 -171°; C12-O13-C14-C15 -176°; O13-C14-C15-C16 -4°,0.000
2,H22-O1-N2-C3 176°; N2-C3-C4-C5 24°; C11-C12-O13-C14 -168°; C12-O13-C14-C15 171°; O13-C14-C15-C16 106°,0.012
3,H22-O1-N2-C3 175°; N2-C3-C4-C5 39°; C11-C12-O13-C14 -169°; C12-O13-C14-C15 74°; O13-C14-C15-C16 -148°,0.033
4,H22-O1-N2-C3 177°; N2-C3-C4-C5 6°; C11-C12-O13-C14 -147°; C12-O13-C14-C15 -61°; O13-C14-C15-C16 115°,0.068
5,H22-O1-N2-C3 170°; N2-C3-C4-C5 -93°; C11-C12-O13-C14 -75°; C12-O13-C14-C15 -180°; O13-C14-C15-C16 -142°,0.094

### O/N=C/[C@@]12CCO[C@H]1N[C@@H]1C[C@H](OCc3ccnnc3)[C@@H]12

conformer,shape,relative energy (eV)
1,H22-O1-N2-C3 178°; N2-C3-C4-C5 147°; C11-C12-O13-C14 76°; C12-O13-C14-C15 -171°; O13-C14-C15-C16 23°,0.000
2,H22-O1-N2-C3 -178°; N2-C3-C4-C5 109°; C11-C12-O13-C14 172°; C12-O13-C14-C15 174°; O13-C14-C15-C16 2°,0.026
3,H22-O1-N2-C3 -178°; N2-C3-C4-C5 103°; C11-C12-O13-C14 173°; C12-O13-C14-C15 174°; O13-C14-C15-C16 -157°,0.056
4,H22-O1-N2-C3 -178°; N2-C3-C4-C5 112°; C11-C12-O13-C14 75°; C12-O13-C14-C15 75°; O13-C14-C15-C16 28°,0.056
5,H22-O1-N2-C3 -178°; N2-C3-C4-C5 113°; C11-C12-O13-C14 74°; C12-O13-C14-C15 176°; O13-C14-C15-C16 141°,0.063

### C/N=C(/C)CC(C)C

conformer,shape,relative energy (eV)
1,N2-C3-C5-C6 115°; C3-C5-C6-C7 -60°,0.000
2,N2-C3-C5-C6 91°; C3-C5-C6-C7 60°,0.071
3,N2-C3-C5-C6 107°; C3-C5-C6-C7 71°,0.119

### CN(C)c1coc(CN)n1

conformer,shape,relative energy (eV)
1,C1-N2-C4-C5 9°; O6-C7-C8-N9 179°; C7-C8-N9-H20 56°,0.000
2,C1-N2-C4-C5 -143°; O6-C7-C8-N9 53°; C7-C8-N9-H20 -62°,0.073
3,C1-N2-C4-C5 -10°; O6-C7-C8-N9 115°; C7-C8-N9-H20 58°,0.075

### C#C/C=C/C=N/OC

conformer,shape,relative energy (eV)
1,C3-C4-C5-N6 -180°; C5-N6-O7-C8 -180°,0.000
2,C3-C4-C5-N6 0°; C5-N6-O7-C8 -180°,0.129

### C#C/C=C/C=N\OC

conformer,shape,relative energy (eV)
1,C3-C4-C5-N6 180°; C5-N6-O7-C8 180°,0.000
2,C3-C4-C5-N6 0°; C5-N6-O7-C8 -180°,0.094